Computed effects of one substituent (isolated molecules, 298.15 K, from a machine-learned potential, ±0.5 kcal/mol)

**Bond dissociation enthalpy**

substituent: molecule; product; bond dissociation enthalpy (kcal/mol)
- methoxycarbonyl: CCCC(O)CC(=O)OC; CCC[CH]CC(=O)OC + [OH]; 98.8
- chloro: CCCC(O)CCl; CCC[CH]CCl + [OH]; 95.8
- isopropyl: CCCC(O)CC(C)C; CCC[CH]CC(C)C + [OH]; 95.2
- vinyl: C=CCC(O)CCC; C=CC[CH]CCC + [OH]; 97.3
- formyl: CCCC(O)CC=O; CCC[CH]CC=O + [OH]; 97.3
- acetyl: CCCC(O)CC(C)=O; CCC[CH]CC(C)=O + [OH]; 98.2
- benzyl: CCCC(O)CCc1ccccc1; CCC[CH]CCc1ccccc1 + [OH]; 95.7
- ethynyl: C#CCC(O)CCC; C#CC[CH]CCC + [OH]; 98.1
- methyl: CCCC(O)CC; CC[CH]CCC + [OH]; 95.6
- H: CCCC(C)O; C[CH]CCC + [OH]; 95.5
- acetamido: CCCC(O)CNC(C)=O; CCC[CH]CNC(C)=O + [OH]; 97.4
- ethyl: CCCC(O)CCC; CCC[CH]CCC + [OH]; 95.4

- H: ClCCCc1ccc(Cl)cc1; ClCC[CH]c1ccc(Cl)cc1 + [H]; 88.8
- methylthio: CSC(Cl)CCc1ccc(Cl)cc1; CSC(Cl)C[CH]c1ccc(Cl)cc1 + [H]; 88.9
- methyl: CC(Cl)CCc1ccc(Cl)cc1; CC(Cl)C[CH]c1ccc(Cl)cc1 + [H]; 88.9
- carboxymethyl: O=C(O)CC(Cl)CCc1ccc(Cl)cc1; O=C(O)CC(Cl)C[CH]c1ccc(Cl)cc1 + [H]; 87.8
- cyclopropyl: Clc1ccc(CCC(Cl)C2CC2)cc1; Clc1ccc([CH]CC(Cl)C2CC2)cc1 + [H]; 88.9
- hydroxy: OC(Cl)CCc1ccc(Cl)cc1; OC(Cl)C[CH]c1ccc(Cl)cc1 + [H]; 88.8

**Proton affinity**

substituent: molecule; product; proton affinity (kcal/mol)
- acetoxy: CC(=O)ON1CCOC(Cl)C1; CC(=O)ON1CC[OH+]C(Cl)C1; 184.6
- trifluoromethyl: FC(F)(F)N1CCOC(Cl)C1; FC(F)(F)N1CC[OH+]C(Cl)C1; 179.8
- fluoro: FN1CCOC(Cl)C1; FN1CC[OH+]C(Cl)C1; 180.0
- carboxy: O=C(O)N1CCOC(Cl)C1; O=C(O)N1CC[OH+]C(Cl)C1; 181.9
- isopropyl: CC(C)N1CCOC(Cl)C1; CC(C)N1CC[OH+]C(Cl)C1; 190.3
- cyano: N#CN1CCOC(Cl)C1; N#CN1CC[OH+]C(Cl)C1; 174.9
- mercapto: SN1CCOC(Cl)C1; SN1CC[OH+]C(Cl)C1; 184.0
- formyl: O=CN1CCOC(Cl)C1; O=CN1CC[OH+]C(Cl)C1; 179.2
- hydroxy: ON1CCOC(Cl)C1; ON1CC[OH+]C(Cl)C1; 186.0
- methoxycarbonyl: COC(=O)N1CCOC(Cl)C1; COC(=O)N1CC[OH+]C(Cl)C1; 185.1
- cyclopropyl: ClC1CN(C2CC2)CCO1; ClC1CN(C2CC2)CC[OH+]1; 189.1
- ethyl: CCN1CCOC(Cl)C1; CCN1CC[OH+]C(Cl)C1; 189.1